**Bonds broken and formed (computed, gas phase, 298.15 K, bond dissociation enthalpies in kJ/mol, ±3 kJ/mol)**

CCC(C=O)NC(=O)c1ccccc1 + F -> CCC(F)C=O + NC(=O)c1ccccc1
Broken: C-N in CCC(C=O)NC(=O)c1ccccc1 364.6, F-H in F 570.3
Formed: C-F in CCC(F)C=O 430.5, N-H in NC(=O)c1ccccc1 461.9
ΔH = 934.9 - 892.4 = 42.5 kJ/mol

CCC(CC)NC(=O)c1ccccc1 + N -> CN + CCC(C)NC(=O)c1ccccc1
Broken: C-C in CCC(CC)NC(=O)c1ccccc1 374.6, N-H in N 448.6
Formed: C-N in CN 352.4, C-H in CCC(C)NC(=O)c1ccccc1 426.9
ΔH = 823.2 - 779.3 = 43.9 kJ/mol

CCC(Cl)NC(=O)c1ccccc1 + N -> NC(Cl)NC(=O)c1ccccc1 + CC
Broken: C-C in CCC(Cl)NC(=O)c1ccccc1 359.1, N-H in N 448.6
Formed: C-N in NC(Cl)NC(=O)c1ccccc1 359.3, C-H in CC 422.8
ΔH = 807.7 - 782.1 = 25.6 kJ/mol